Conformers of C[C@H]1CCCS1 (computed, isolated molecules, atoms numbered as in the SMILES, hydrogens last, from a machine-learned potential, ±0.1 kcal/mol)

conformer: shape; ΔE (kcal/mol)
1: differs in other angles; 0.00
2: differs in other angles; 0.28